Computed acidities (isolated molecules, 298.15 K, from a machine-learned potential, ±0.5 kcal/mol)

C=CCNC=C[N+](=O)[O-]:

ion formed	atom	deprotonation enthalpy (kcal/mol)
C=CC[N-]C=C[N+](=O)[O-]	N	340.8

2-carboxyfuran (O=C(O)c1ccco1):

ion formed	atom	deprotonation enthalpy (kcal/mol)
O=C([O-])c1ccco1	O	339.2

C=CCOC(=O)C(O)C(F)(F)F:

ion formed	atom	deprotonation enthalpy (kcal/mol)
C=CCOC(=O)C([O-])C(F)(F)F	O	351.5
C=CCOC(=O)[C-](O)C(F)(F)F	C	353.8

CC(C)(C)C1C=CNC=C1:

ion formed	atom	deprotonation enthalpy (kcal/mol)
CC(C)(C)C1C=C[N-]C=C1	N	360.6